Isomers of C11H18BBrN2O3S, calculated (gas phase, 298.15 K, ±0.3 kcal/mol)

isomer: relative enthalpy (kcal/mol)
- C=C[C@H]1N[C@H]2S[C@H](B(O)O)[C@H](NC(C)=O)C[C@@H]2[C@@H]1Br: 0.0
- C=C[C@H]1N[C@H]2S[C@H](B(O)O)[C@@H](NC(C)=O)C[C@H]2[C@@H]1Br: 0.2
- C=C[C@H]1N[C@H]2S[C@H](B(O)O)[C@@H](NC(C)=O)C[C@H]2[C@H]1Br: 6.6
- C=C[C@H]1N[C@H]2S[C@H](B(O)O)[C@H](NC(C)=O)C[C@H]2[C@H]1Br: 7.1